# Computed conformers (isolated molecules, atoms numbered as in the SMILES, hydrogens last, ±0.1 kcal/mol)

## CSc1cc(N)no1

| conformer | shape | ΔE (kcal/mol) |
| --- | --- | --- |
| 1 | C1-S2-C3-C4 159°; C4-C5-N6-H13 168° | 0.00 |
| 2 | C1-S2-C3-C4 -178°; C4-C5-N6-H13 -40° | 0.01 |

## C[C@H](CCF)C(C)(C)C

| conformer | shape | ΔE (kcal/mol) |
| --- | --- | --- |
| 1 | C1-C2-C3-C4 77°; C2-C3-C4-F5 65°; C1-C2-C6-C7 72° | 0.00 |
| 2 | C1-C2-C3-C4 58°; C2-C3-C4-F5 -80°; C1-C2-C6-C7 60° | 1.14 |
| 3 | C1-C2-C3-C4 129°; C2-C3-C4-F5 -178°; C1-C2-C6-C7 58° | 1.54 |
| 4 | C1-C2-C3-C4 -66°; C2-C3-C4-F5 168°; C1-C2-C6-C7 170° | 2.32 |
| 5 | C1-C2-C3-C4 170°; C2-C3-C4-F5 88°; C1-C2-C6-C7 76° | 3.03 |

## CC(C)COC(=O)[C@H](N)[N+](=O)[O-]

| conformer | shape | ΔE (kcal/mol) |
| --- | --- | --- |
| 1 | C1-C2-C4-O5 -178°; C2-C4-O5-C6 81°; C4-O5-C6-O7 4°; O5-C6-C8-N9 -136°; C6-C8-N9-H23 -170° | 0.00 |
| 2 | C1-C2-C4-O5 -175°; C2-C4-O5-C6 179°; C4-O5-C6-O7 3°; O5-C6-C8-N9 -133°; C6-C8-N9-H23 -171° | 0.62 |
| 3 | C1-C2-C4-O5 -60°; C2-C4-O5-C6 -83°; C4-O5-C6-O7 2°; O5-C6-C8-N9 -130°; C6-C8-N9-H23 -171° | 0.68 |
| 4 | C1-C2-C4-O5 64°; C2-C4-O5-C6 -105°; C4-O5-C6-O7 1°; O5-C6-C8-N9 -130°; C6-C8-N9-H23 -50° | 1.25 |

## CC(C)N1CC[C@H](N(C)C)C1

| conformer | shape | ΔE (kcal/mol) |
| --- | --- | --- |
| 1 | C1-C2-N4-C5 177°; C6-C7-N8-C9 66° | 0.00 |
| 2 | C1-C2-N4-C5 58°; C6-C7-N8-C9 166° | 0.87 |
| 3 | C1-C2-N4-C5 69°; C6-C7-N8-C9 66° | 1.47 |
| 4 | C1-C2-N4-C5 -68°; C6-C7-N8-C9 66° | 1.49 |
| 5 | C1-C2-N4-C5 -60°; C6-C7-N8-C9 -49° | 1.62 |

## CC(C)N1CCCN[C@H]1C

| conformer | shape | ΔE (kcal/mol) |
| --- | --- | --- |
| 1 | C1-C2-N4-C5 -65°; C2 on N4 equatorial; C10 on C9 equatorial | 0.00 |
| 2 | C1-C2-N4-C5 80°; C2 on N4 equatorial; C10 on C9 equatorial | 2.27 |
| 3 | C1-C2-N4-C5 -55°; C2 on N4 equatorial; C10 on C9 axial | 3.64 |
| 4 | C1-C2-N4-C5 -149°; C2 on N4 axial; C10 on C9 axial | 4.42 |
| 5 | C1-C2-N4-C5 -179°; C2 on N4 equatorial; C10 on C9 axial | 4.93 |

## C#CCCC(=O)C(=O)Cc1ccc(Cl)cc1

| conformer | shape | ΔE (kcal/mol) |
| --- | --- | --- |
| 1 | C2-C3-C4-C5 -55°; C3-C4-C5-O6 124°; C4-C5-C7-O8 -20°; C5-C7-C9-C10 -72°; C7-C9-C10-C11 103° | 0.00 |
| 2 | C2-C3-C4-C5 180°; C3-C4-C5-O6 -2°; C4-C5-C7-O8 -15°; C5-C7-C9-C10 -77°; C7-C9-C10-C11 -77° | 0.66 |
| 3 | C2-C3-C4-C5 178°; C3-C4-C5-O6 2°; C4-C5-C7-O8 -17°; C5-C7-C9-C10 -75°; C7-C9-C10-C11 -78° | 0.67 |
| 4 | C2-C3-C4-C5 -71°; C3-C4-C5-O6 -12°; C4-C5-C7-O8 -10°; C5-C7-C9-C10 -79°; C7-C9-C10-C11 -81° | 1.12 |